**Computed proton affinities (isolated molecules, 298.15 K, machine-learned potential, ±0.02 eV)**

Nc1ccc([N+](=O)[O-])o1:

ion formed	atom	proton affinity (eV)
[NH3+]c1ccc([N+](=O)[O-])o1	N	8.173

O=C(CCO)OO:

ion formed	atom	proton affinity (eV)
OCCC(=[OH+])OO	O	8.540

NCC1=CC1CCl:

ion formed	atom	proton affinity (eV)
[NH3+]CC1=CC1CCl	N	9.560

COc1cocc1Cl:

ion formed	atom	proton affinity (eV)
C[OH+]c1cocc1Cl	O	7.803

c1noc2c1CCS2:

ion formed	atom	proton affinity (eV)
c1[nH+]oc2c1CCS2	N	9.164
c1noc2c1CC[SH+]2	S	8.025

COCOC(=O)COC:

ion formed	atom	proton affinity (eV)
COCOC(=[OH+])COC	O	8.977
COCOC(=O)C[OH+]C	O	8.671
COCC(=O)OC[OH+]C	O	8.465
COC[OH+]C(=O)COC	O	8.095

COC1NCCCC1F:

ion formed	atom	proton affinity (eV)
COC1[NH2+]CCCC1F	N	9.695